Computed conformers of N[C@@H]1C=C(Oc2ccccc2)C1 (gas phase, atoms numbered as in the SMILES, hydrogens last, machine-learned potential, ±0.1 kcal/mol)

| conformer | shape | ΔE (kcal/mol) |
| --- | --- | --- |
| 1 | H13-N1-C2-C3 172°; C3-C4-O5-C6 -4°; C4-O5-C6-C7 -59° | 0.00 |
| 2 | H13-N1-C2-C3 52°; C3-C4-O5-C6 3°; C4-O5-C6-C7 64° | 0.01 |
| 3 | H13-N1-C2-C3 42°; C3-C4-O5-C6 3°; C4-O5-C6-C7 67° | 0.28 |
| 4 | H13-N1-C2-C3 -64°; C3-C4-O5-C6 -6°; C4-O5-C6-C7 122° | 1.03 |
| 5 | H13-N1-C2-C3 -62°; C3-C4-O5-C6 3°; C4-O5-C6-C7 65° | 1.23 |